Bond strengths of CC(=O)OCNC(=O)COC(C)=O, computed (isolated molecules, 298.15 K, ±2 kJ/mol)

bond: radicals formed | bond dissociation enthalpy (kJ/mol)
- C-C: methyl radical ([CH3]) + CC(=O)OCC(=O)NCO[C]=O | 398.6
- C-O: acetyl radical (C[C]=O) + CC(=O)OCC(=O)NC[O] | 422.5
- C-O: CC([O])=O + [CH2]NC(=O)COC(C)=O | 358.9
- C-N: [CH2]OC(C)=O + CC(=O)OCC([NH])=O | 420.0
- C-N: CC(=O)OC[NH] + CC(=O)OC[C]=O | 418.4
- C-C: CC(=O)OCN[C]=O + [CH2]OC(C)=O | 363.5
- C-O: [CH2]C(=O)NCOC(C)=O + CC([O])=O | 351.4
- C-O: CC(=O)OCNC(=O)C[O] + acetyl radical (C[C]=O) | 412.7
- C-C: CC(=O)OCNC(=O)CO[C]=O + methyl radical ([CH3]) | 399.7
- C-H: [CH2]C(=O)OCNC(=O)COC(C)=O + hydrogen atom ([H]) | 416.1
- C-H: CC(=O)O[CH]NC(=O)COC(C)=O + hydrogen atom ([H]) | 411.1
- N-H: CC(=O)OC[N]C(=O)COC(C)=O + hydrogen atom ([H]) | 468.3
- C-H: CC(=O)O[CH]C(=O)NCOC(C)=O + hydrogen atom ([H]) | 386.2
- C-H: [CH2]C(=O)OCC(=O)NCOC(C)=O + hydrogen atom ([H]) | 412.5